Electron affinities of radicals (computed, isolated molecules, 298.15 K, ±0.7 kcal/mol)

{"radical": "N#C[C](Cc1ccc(N)cc1)c1ccc(F)cc1", "anion": "N#C[C-](Cc1ccc(N)cc1)c1ccc(F)cc1", "electron_affinity_kcal_per_mol": 46.4}
{"radical": "N#CC(Cc1ccc([NH])cc1)c1ccc(F)cc1", "anion": "N#CC(Cc1ccc([NH-])cc1)c1ccc(F)cc1", "electron_affinity_kcal_per_mol": 48.2}
{"radical": "COC(=O)c1cccnc1[O]", "anion": "COC(=O)c1cccnc1[O-]", "electron_affinity_kcal_per_mol": 72.2}